# Electron affinities of radicals (calculated, gas phase, 298.15 K, ±2 kJ/mol)

radical: anion | electron affinity (kJ/mol)
- CC(C)CC(O)[CH]C(=O)O: CC(C)CC(O)[CH-]C(=O)O | 213.5
- CC(C)CC(O)CC([O])=O: CC(C)CC(O)CC(=O)[O-] | 375.0